Computed positions (bohr), displacements from the relaxed shape (bohr), forces (hartree/bohr, ±0.00018) and work on the way back, half of force times distance (hartree), distorted molecules. Atoms in the order of the SMILES, hydrogens last

FC(F)c1ccc(C(F)F)o1:

15
positions, displacements, forces, work
F 1.484 -1.711 5.977 0.048 -0.012 -0.024 0.0023 0.0003 0.0029 0.0000
C -0.171 -2.284 4.118 0.042 -0.020 -0.014 -0.0337 0.0266 0.0158 0.0011
F 0.022 -4.733 3.642 -0.016 0.032 0.034 0.0034 -0.0218 -0.0068 0.0005
C 0.439 -0.700 1.891 0.030 0.014 0.012 -0.0219 -0.0173 -0.0024 0.0005
C 2.402 0.763 1.325 0.026 -0.054 0.022 -0.0090 0.0216 -0.0271 0.0010
C 1.853 1.823 -1.135 -0.020 0.058 0.045 0.0040 -0.0120 -0.0099 0.0006
C -0.329 0.691 -1.877 0.034 -0.041 0.003 -0.0126 0.0186 -0.0175 0.0006
C -1.988 0.917 -4.228 -0.060 -0.041 -0.030 0.0303 0.0281 0.0271 0.0019
F -4.124 2.194 -3.704 -0.031 -0.053 -0.004 -0.0064 -0.0010 0.0024 -0.0001
F -0.692 2.337 -5.934 -0.069 0.049 0.011 -0.0025 -0.0085 -0.0016 0.0001
O -1.303 -0.755 -0.046 -0.008 0.040 -0.006 0.0072 -0.0132 0.0171 0.0003
H -2.171 -1.917 4.836 -0.041 0.045 0.019 0.0257 -0.0040 -0.0085 0.0007
H 3.909 1.247 2.493 -0.063 0.030 0.001 0.0210 0.0027 0.0160 0.0006
H 2.986 3.022 -2.345 -0.017 -0.013 -0.057 -0.0014 -0.0012 0.0071 0.0002
H -2.454 -0.881 -4.951 0.007 -0.022 0.050 -0.0064 -0.0188 -0.0146 0.0002

Sum of the work: 0.0082 hartree. Energy above the relaxed shape: 0.0082 hartree

C=C(C)[C@H](Br)CCCN:

23
positions, displacements, forces, work
C -5.199 1.814 -0.579 0.000 0.000 0.000 0.0006 0.0007 -0.0004 0.0000
C -2.805 2.291 0.061 0.000 0.000 0.000 -0.0005 -0.0001 0.0000 0.0000
C -1.149 4.057 -1.406 0.000 0.000 0.000 0.0001 -0.0002 -0.0003 0.0000
C -1.676 0.974 2.296 0.000 0.000 0.000 -0.0006 -0.0009 -0.0008 0.0000
Br -1.096 3.474 5.011 0.000 0.000 0.000 0.0003 -0.0004 -0.0003 0.0000
C 0.803 -0.375 1.768 0.000 0.000 0.000 0.0081 -0.0044 -0.0017 0.0000
C 0.477 -2.435 -0.220 0.000 0.000 0.000 0.0024 -0.0188 -0.0154 0.0000
C 2.860 -4.070 -0.860 -0.044 -0.175 -0.168 0.0346 0.1329 0.1392 0.0241
N 4.869 -2.229 -1.695 0.000 0.000 0.000 -0.0083 -0.0220 -0.0157 0.0000
H -6.057 2.708 -2.204 0.000 0.000 0.000 0.0000 0.0000 0.0002 0.0000
H -6.352 0.527 0.511 0.000 0.000 0.000 -0.0003 -0.0004 0.0003 0.0000
H -2.233 5.024 -2.860 0.000 0.000 0.000 0.0001 -0.0001 0.0001 0.0000
H -0.307 5.466 -0.160 0.000 0.000 0.000 0.0000 0.0001 -0.0001 0.0000
H 0.394 3.037 -2.320 0.000 0.000 0.000 0.0000 0.0001 0.0001 0.0000
H -3.045 -0.316 3.120 0.000 0.000 0.000 -0.0001 -0.0001 0.0000 0.0000
H 1.497 -1.195 3.529 0.000 0.000 0.000 0.0001 0.0002 0.0004 0.0000
H 2.199 1.011 1.149 0.000 0.000 0.000 -0.0004 -0.0002 0.0003 0.0000
H -0.150 -1.601 -1.999 0.000 0.000 0.000 -0.0022 0.0013 0.0005 0.0000
H -0.993 -3.750 0.393 0.000 0.000 0.000 -0.0030 0.0013 0.0005 0.0000
H 2.543 -5.350 -2.102 0.000 0.000 0.000 -0.0197 -0.0829 -0.0842 0.0000
H 3.467 -4.864 1.054 0.000 0.000 0.000 -0.0081 -0.0037 -0.0261 0.0000
H 5.570 -1.113 -0.311 0.000 0.000 0.000 -0.0063 -0.0057 0.0047 0.0000
H 6.342 -3.260 -2.341 0.000 0.000 0.000 0.0032 0.0030 -0.0014 0.0000

Sum of the work: 0.0241 hartree. Energy above the relaxed shape: 0.0222 hartree

CC(C)COC(=O)CN=[N+]=[N-]:

22
positions, displacements, forces, work
C 1.000 -4.510 1.226 0.058 -0.212 0.025 0.0523 0.1273 -0.0629 0.0128
C 0.299 -1.915 2.296 0.060 -0.140 -0.095 -0.0232 0.0077 -0.0045 0.0010
C -0.510 -2.103 4.956 0.027 -0.007 -0.189 0.0159 0.0189 0.0799 0.0074
C -2.023 -0.674 0.924 -0.104 -0.149 -0.054 0.0322 0.0500 0.0076 0.0056
O -1.609 -0.144 -1.683 -0.324 -0.106 -0.052 0.0331 0.0549 0.0052 0.0084
C -0.193 2.365 -1.931 -0.170 0.257 0.132 -0.0452 -0.1153 -0.0268 0.0127
O 0.496 3.693 -0.368 -0.107 0.084 0.108 0.0126 0.0403 0.0607 -0.0043
C 0.228 2.461 -4.570 -0.213 0.041 0.303 0.0777 0.0332 -0.0780 0.0194
N 2.278 4.471 -5.348 0.092 0.008 0.116 -0.0487 0.0034 0.0157 0.0013
N 1.343 6.587 -4.844 -0.110 0.005 -0.049 0.0319 0.0657 0.0211 0.0021
N 1.150 8.708 -4.288 0.138 0.090 0.029 -0.0088 -0.0536 -0.0196 0.0033
H -0.454 -5.555 1.364 0.195 0.053 0.064 -0.1043 -0.0851 0.0076 0.0122
H 2.524 -5.180 2.153 -0.005 -0.026 -0.038 0.0505 -0.0261 0.0284 0.0003
H 1.452 -4.112 -0.810 -0.011 -0.034 -0.032 -0.0013 -0.0141 0.0166 0.0000
H 1.956 -0.714 2.464 0.095 -0.213 0.159 0.0001 0.0073 -0.0182 0.0022
H -2.225 -3.127 5.350 -0.010 0.161 0.055 -0.0090 -0.0089 -0.0066 0.0009
H -0.897 -0.107 5.927 0.057 0.176 -0.099 0.0134 -0.0400 -0.0223 0.0020
H 1.033 -3.122 6.155 0.065 -0.123 -0.065 -0.0255 0.0205 -0.0184 0.0015
H -3.639 -1.839 0.946 -0.090 -0.064 0.060 -0.0175 -0.0169 0.0069 -0.0015
H -2.494 1.308 1.762 -0.045 0.056 -0.105 0.0066 -0.0403 -0.0007 0.0012
H -1.321 2.711 -5.764 0.068 0.040 0.032 -0.0337 0.0061 -0.0095 0.0012
H 1.345 1.082 -5.551 0.075 0.387 0.061 -0.0089 -0.0350 0.0178 0.0066

Sum of the work: 0.0964 hartree. Energy above the relaxed shape: 0.0992 hartree

[N-]=[N+]=CC(=O)CC(=O)O:

13
positions, displacements, forces, work
N -6.187 -3.043 -2.128 -0.009 0.019 -0.005 -0.0358 -0.0272 -0.0205 0.0000
N -4.658 -1.822 -1.408 -0.007 -0.019 -0.056 0.0428 0.0222 0.0271 0.0011
C -2.772 -0.509 -0.409 0.013 -0.062 0.019 -0.0218 0.0302 -0.0077 0.0012
C -0.587 -1.845 0.407 0.004 0.013 0.031 -0.0116 -0.0190 -0.0152 0.0004
O -0.479 -4.147 0.265 -0.042 0.001 0.034 0.0056 -0.0021 0.0034 0.0001
C 1.546 -0.344 1.441 -0.020 -0.017 -0.090 -0.0011 0.0168 0.0421 0.0020
C 2.092 2.098 0.147 -0.058 0.035 0.038 0.0533 -0.0402 -0.0271 0.0028
O 0.777 3.870 0.031 -0.020 -0.022 0.013 -0.0294 0.0410 0.0013 0.0001
O 4.406 1.964 -1.131 0.027 0.028 -0.033 -0.0270 -0.0374 0.0367 0.0015
H -3.144 1.528 -0.338 -0.119 -0.040 0.019 0.0069 -0.0127 0.0004 0.0002
H 0.933 0.237 3.407 -0.055 0.020 -0.025 0.0076 -0.0080 -0.0177 0.0001
H 3.176 -1.543 1.600 -0.026 0.012 -0.030 0.0057 -0.0030 -0.0015 0.0001
H 4.584 3.474 -1.992 -0.001 -0.052 -0.020 0.0046 0.0393 -0.0212 0.0008

Sum of the work: 0.0103 hartree. Energy above the relaxed shape: 0.0103 hartree